Conformers of CP(C)COCOCF, calculated (isolated molecules, atoms numbered as in the SMILES, hydrogens last, from a machine-learned potential, ±0.4 kJ/mol)

| conformer | shape | ΔE (kJ/mol) |
| --- | --- | --- |
| 1 | C1-P2-C4-O5 -49°; P2-C4-O5-C6 -178°; C4-O5-C6-O7 69°; O5-C6-O7-C8 69°; C6-O7-C8-F9 73° | 0.00 |
| 2 | C1-P2-C4-O5 49°; P2-C4-O5-C6 179°; C4-O5-C6-O7 -67°; O5-C6-O7-C8 -61°; C6-O7-C8-F9 88° | 1.78 |
| 3 | C1-P2-C4-O5 173°; P2-C4-O5-C6 179°; C4-O5-C6-O7 68°; O5-C6-O7-C8 70°; C6-O7-C8-F9 74° | 6.17 |
| 4 | C1-P2-C4-O5 51°; P2-C4-O5-C6 -179°; C4-O5-C6-O7 -69°; O5-C6-O7-C8 157°; C6-O7-C8-F9 70° | 9.51 |
| 5 | C1-P2-C4-O5 51°; P2-C4-O5-C6 -177°; C4-O5-C6-O7 176°; O5-C6-O7-C8 -69°; C6-O7-C8-F9 -72° | 10.64 |